## Heats of reaction (calculated, isolated molecules, 298.15 K, from a machine-learned potential, ±3 kJ/mol)

{"reaction": "O=Cc1ccno1 + O[N+](=O)[O-] (nitric acid) = O=Cc1cc([N+](=O)[O-])no1 + O (water)", "type": "nitration of the aromatic ring with nitric acid", "heat_of_reaction_kj_per_mol": -82.1, "gibbs_energy_of_reaction_kj_per_mol": -77.5}